Calculated conformers (gas phase, atoms numbered as in the SMILES, hydrogens last, ±0.1 kcal/mol)

CC/C=N\C[N+](=O)[O-]:

conformer	shape	energy above the lowest (kcal/mol)
1	C1-C2-C3-N4 -125°; C3-N4-C5-N6 82°; N4-C5-N6-O7 -33°	0.00
2	C1-C2-C3-N4 131°; C3-N4-C5-N6 79°; N4-C5-N6-O7 -31°	0.21
3	C1-C2-C3-N4 -119°; C3-N4-C5-N6 166°; N4-C5-N6-O7 -78°	0.87

16
CC/C=N\C[N+](=O)[O-] conformer 1, 0.00 kcal/mol
C -1.33 -1.56 0.71
C 0.03 -1.23 0.11
C 0.75 -0.23 0.96
N 1.26 0.90 0.68
C 1.18 1.37 -0.68
N -0.15 2.01 -0.98
O -1.14 1.58 -0.42
O -0.14 2.89 -1.82
H -1.23 -1.92 1.73
H -1.83 -2.34 0.12
H -1.97 -0.68 0.72
H -0.09 -0.88 -0.92
H 0.64 -2.14 0.08
H 0.84 -0.52 2.01
H 1.91 2.15 -0.86
H 1.28 0.59 -1.44

16
CC/C=N\C[N+](=O)[O-] conformer 2, 0.21 kcal/mol
C 0.27 2.02 -1.27
C 0.24 1.04 -0.10
C -1.06 0.29 -0.06
N -1.30 -0.95 0.06
C -0.19 -1.86 0.18
N 0.37 -1.89 1.59
O 0.31 -0.88 2.26
O 0.89 -2.94 1.93
H 1.18 2.61 -1.25
H -0.57 2.70 -1.23
H 0.23 1.49 -2.22
H 0.32 1.58 0.85
H 1.09 0.37 -0.13
H -1.94 0.92 -0.15
H -0.51 -2.88 -0.00
H 0.67 -1.63 -0.45

16
CC/C=N\C[N+](=O)[O-] conformer 3, 0.87 kcal/mol
C 1.50 1.73 -0.76
C 1.24 0.23 -0.68
C -0.17 -0.08 -1.10
N -1.11 -0.62 -0.44
C -0.85 -1.04 0.91
N -2.18 -1.30 1.55
O -2.81 -0.32 1.90
O -2.54 -2.46 1.65
H 2.54 1.96 -0.53
H 0.87 2.27 -0.06
H 1.28 2.11 -1.76
H 1.44 -0.14 0.32
H 1.91 -0.29 -1.36
H -0.43 0.21 -2.12
H -0.31 -1.98 0.95
H -0.38 -0.28 1.53

CCC/C=N/CC#N:

conformer	shape	energy above the lowest (kcal/mol)
1	C1-C2-C3-C4 -179°; C2-C3-C4-N5 0°; C4-N5-C6-C7 -120°	0.00
2	C1-C2-C3-C4 66°; C2-C3-C4-N5 -117°; C4-N5-C6-C7 -117°	0.14
3	C1-C2-C3-C4 -72°; C2-C3-C4-N5 -8°; C4-N5-C6-C7 -120°	0.21
4	C1-C2-C3-C4 178°; C2-C3-C4-N5 118°; C4-N5-C6-C7 -120°	0.22
5	C1-C2-C3-C4 -65°; C2-C3-C4-N5 122°; C4-N5-C6-C7 -120°	0.32

18
CCC/C=N/CC#N conformer 1, 0.00 kcal/mol
C 1.83 -0.50 -2.32
C 0.69 -0.13 -1.38
C 1.16 -0.08 0.07
C 0.09 0.24 1.06
N -1.11 0.45 0.73
C -2.03 0.75 1.81
C -3.11 -0.25 1.85
N -3.95 -1.04 1.90
H 2.24 -1.48 -2.07
H 2.64 0.23 -2.26
H 1.48 -0.53 -3.35
H -0.12 -0.86 -1.46
H 0.26 0.83 -1.65
H 1.96 0.65 0.19
H 1.61 -1.04 0.36
H 0.40 0.27 2.12
H -2.49 1.72 1.62
H -1.55 0.78 2.79

18
CCC/C=N/CC#N conformer 2, 0.14 kcal/mol
C 1.75 -0.05 -1.30
C 0.81 -1.25 -1.39
C 0.13 -1.55 -0.05
C -0.80 -0.45 0.34
N -0.62 0.23 1.40
C -1.60 1.28 1.65
C -0.95 2.59 1.63
N -0.45 3.64 1.59
H 1.23 0.85 -0.99
H 2.22 0.15 -2.26
H 2.54 -0.24 -0.57
H 1.37 -2.13 -1.70
H 0.05 -1.07 -2.15
H -0.45 -2.48 -0.14
H 0.87 -1.68 0.74
H -1.64 -0.25 -0.33
H -2.42 1.29 0.92
H -2.03 1.13 2.64

18
CCC/C=N/CC#N conformer 3, 0.21 kcal/mol
C -0.52 2.09 0.50
C -1.16 0.90 1.19
C -0.15 -0.17 1.58
C 0.41 -0.96 0.44
N -0.02 -0.86 -0.74
C 0.61 -1.72 -1.73
C 1.23 -0.90 -2.79
N 1.73 -0.27 -3.61
H -0.02 1.79 -0.42
H -1.26 2.84 0.25
H 0.22 2.56 1.15
H -1.68 1.23 2.09
H -1.91 0.45 0.53
H 0.68 0.27 2.13
H -0.60 -0.89 2.27
H 1.22 -1.66 0.69
H -0.15 -2.34 -2.20
H 1.38 -2.37 -1.31

18
CCC/C=N/CC#N conformer 4, 0.22 kcal/mol
C 0.86 1.21 -2.77
C 0.98 0.46 -1.45
C -0.38 0.25 -0.78
C -0.26 -0.52 0.49
N -0.60 -0.02 1.61
C -0.40 -0.86 2.77
C -1.67 -1.10 3.46
N -2.67 -1.31 4.00
H 0.40 2.18 -2.62
H 0.24 0.65 -3.47
H 1.83 1.36 -3.23
H 1.63 1.02 -0.77
H 1.46 -0.51 -1.62
H -1.02 -0.31 -1.47
H -0.86 1.20 -0.57
H 0.15 -1.53 0.42
H 0.26 -0.34 3.47
H 0.05 -1.83 2.53

CCC/C=N/CC(C)(C)C:

conformer	shape	energy above the lowest (kcal/mol)
1	C1-C2-C3-C4 180°; C2-C3-C4-N5 -1°; C4-N5-C6-C7 -125°; N5-C6-C7-C8 179°	0.00
2	C1-C2-C3-C4 64°; C2-C3-C4-N5 -124°; C4-N5-C6-C7 -126°; N5-C6-C7-C8 59°	0.00
3	C1-C2-C3-C4 -71°; C2-C3-C4-N5 -8°; C4-N5-C6-C7 -123°; N5-C6-C7-C8 -60°	0.01
4	C1-C2-C3-C4 -178°; C2-C3-C4-N5 -114°; C4-N5-C6-C7 -121°; N5-C6-C7-C8 -59°	0.13
5	C1-C2-C3-C4 -66°; C2-C3-C4-N5 121°; C4-N5-C6-C7 -122°; N5-C6-C7-C8 -180°	0.28

CCC/C=N\CC(C)(C)C:

conformer	shape	energy above the lowest (kcal/mol)
1	C1-C2-C3-C4 -180°; C2-C3-C4-N5 -178°; C4-N5-C6-C7 -178°; N5-C6-C7-C8 -179°	0.00
2	C1-C2-C3-C4 67°; C2-C3-C4-N5 -114°; C4-N5-C6-C7 178°; N5-C6-C7-C8 -60°	0.00
3	C1-C2-C3-C4 67°; C2-C3-C4-N5 -153°; C4-N5-C6-C7 -173°; N5-C6-C7-C8 61°	0.14
4	C1-C2-C3-C4 68°; C2-C3-C4-N5 -108°; C4-N5-C6-C7 -113°; N5-C6-C7-C8 -57°	0.42

CCC/C=N\CC(C)=O:

conformer	shape	energy above the lowest (kcal/mol)
1	C1-C2-C3-C4 -177°; C2-C3-C4-N5 -126°; C4-N5-C6-C7 76°; N5-C6-C7-C8 158°	0.00
2	C1-C2-C3-C4 -65°; C2-C3-C4-N5 128°; C4-N5-C6-C7 -86°; N5-C6-C7-C8 -60°	0.16
3	C1-C2-C3-C4 -66°; C2-C3-C4-N5 127°; C4-N5-C6-C7 -87°; N5-C6-C7-C8 -54°	0.19
4	C1-C2-C3-C4 67°; C2-C3-C4-N5 -114°; C4-N5-C6-C7 169°; N5-C6-C7-C8 21°	0.29
5	C1-C2-C3-C4 66°; C2-C3-C4-N5 -118°; C4-N5-C6-C7 -178°; N5-C6-C7-C8 -19°	0.36

CCC/C=N\CC(C)C:

conformer	shape	energy above the lowest (kcal/mol)
1	C1-C2-C3-C4 68°; C2-C3-C4-N5 -115°; C4-N5-C6-C7 175°; N5-C6-C7-C8 -63°	0.00
2	C1-C2-C3-C4 69°; C2-C3-C4-N5 -107°; C4-N5-C6-C7 -111°; N5-C6-C7-C8 68°	0.08
3	C1-C2-C3-C4 -67°; C2-C3-C4-N5 113°; C4-N5-C6-C7 179°; N5-C6-C7-C8 173°	0.10
4	C1-C2-C3-C4 -178°; C2-C3-C4-N5 -90°; C4-N5-C6-C7 -114°; N5-C6-C7-C8 68°	0.19
5	C1-C2-C3-C4 -178°; C2-C3-C4-N5 -104°; C4-N5-C6-C7 171°; N5-C6-C7-C8 174°	0.24